Calculated proton affinities (isolated molecules, 298.15 K, ±0.5 kcal/mol)

N#CCN=CC[N+](=O)[O-]

ion formed	atom	proton affinity (kcal/mol)
N#CC[NH+]=CC[N+](=O)[O-]	N	199.5
[NH+]#CCN=CC[N+](=O)[O-]	N	184.3

CCc1ccnc(S)n1

ion formed	atom	proton affinity (kcal/mol)
CCc1cc[nH+]c(S)n1	N	218.4
CCc1ccnc(S)[nH+]1	N	218.3
CCc1ccnc([SH2+])n1	S	186.8

CCCCCCCC#N

ion formed	atom	proton affinity (kcal/mol)
CCCCCCCC#[NH+]	N	192.3

C=CC(O)CC(=O)CF

ion formed	atom	proton affinity (kcal/mol)
C=CC(O)CC(=[OH+])CF	O	203.0

NC1CCN([N+](=O)[O-])C1

ion formed	atom	proton affinity (kcal/mol)
[NH3+]C1CCN([N+](=O)[O-])C1	N	213.2
NC1CC[NH+]([N+](=O)[O-])C1	N	202.4

NCc1nc(Br)cs1

ion formed	atom	proton affinity (kcal/mol)
NCc1[nH+]c(Br)cs1	N	221.5
[NH3+]Cc1nc(Br)cs1	N	217.6

CC(O)=CC(F)(F)F

ion formed	atom	proton affinity (kcal/mol)
CC([OH2+])=CC(F)(F)F	O	170.1